# Conformers (calculated, gas phase, atoms numbered as in the SMILES, hydrogens last, machine-learned potential, ±0.4 kJ/mol)

## CC(=O)O[C@H]1CO1

conformer: shape | energy above the lowest (kJ/mol)
1: C1-C2-O4-C5 178°; C2-O4-C5-C6 -163° | 0.0
2: C1-C2-O4-C5 179°; C2-O4-C5-C6 97° | 3.7
3: C1-C2-O4-C5 -173°; C2-O4-C5-C6 -19° | 14.2
4: C1-C2-O4-C5 2°; C2-O4-C5-C6 -144° | 19.2
5: C1-C2-O4-C5 0°; C2-O4-C5-C6 93° | 31.8

13
CC(=O)O[C@H]1CO1 conformer 1, 0.0 kJ/mol
C 0.605 2.225 -0.509
C 0.057 1.140 0.363
O -0.230 1.239 1.523
O -0.078 -0.019 -0.342
C -0.539 -1.106 0.404
C -0.338 -2.414 -0.185
O 0.453 -1.940 0.928
H 0.047 2.275 -1.441
H 0.556 3.170 0.019
H 1.640 1.992 -0.753
H -1.356 -0.864 1.067
H -1.014 -3.225 0.049
H 0.197 -2.472 -1.123

13
CC(=O)O[C@H]1CO1 conformer 2, 3.7 kJ/mol
C -1.095 -1.951 -0.632
C 0.016 -0.974 -0.400
O 1.078 -0.959 -0.963
O -0.327 -0.075 0.553
C 0.676 0.863 0.851
C 0.626 2.169 0.219
O 0.190 1.937 1.581
H -1.993 -1.418 -0.935
H -0.799 -2.657 -1.399
H -1.319 -2.474 0.295
H 1.599 0.410 1.185
H -0.178 2.367 -0.476
H 1.525 2.761 0.121

13
CC(=O)O[C@H]1CO1 conformer 3, 14.2 kJ/mol
C 0.213 -2.290 0.370
C 0.021 -0.923 -0.213
O -0.289 -0.686 -1.347
O 0.253 0.014 0.745
C 0.014 1.378 0.536
C -0.134 2.067 -0.742
O -1.256 1.774 0.132
H 0.126 -3.031 -0.415
H 1.185 -2.356 0.853
H -0.547 -2.461 1.130
H 0.416 1.894 1.396
H 0.126 3.117 -0.788
H -0.127 1.503 -1.657

13
CC(=O)O[C@H]1CO1 conformer 4, 19.2 kJ/mol
C 0.515 1.724 -0.306
C 1.359 0.674 0.359
O 2.411 0.879 0.887
O 0.873 -0.610 0.361
C -0.332 -0.869 -0.277
C -1.196 -1.857 0.340
O -1.499 -0.445 0.379
H 0.382 1.497 -1.363
H -0.470 1.765 0.153
H 1.021 2.677 -0.204
H -0.317 -0.710 -1.348
H -1.865 -2.449 -0.268
H -0.883 -2.273 1.287

## CN[C@H]1CN[C@H]2[C@H]1C[C@@H](C(F)(F)F)[C@H]2S(=O)(=O)Nc1ccoc1

1: C1-N2-C3-C4 75°; C8-C9-C10-F11 61°; C9-C14-S15-O16 -72°; C14-S15-N18-C19 65°; S15-N18-C19-C20 -143°; hydrogen bond N18-H···N5 2.14 Å | 0.0
2: C1-N2-C3-C4 158°; C8-C9-C10-F11 -57°; C9-C14-S15-O16 64°; C14-S15-N18-C19 65°; S15-N18-C19-C20 -143°; hydrogen bond N18-H···N5 2.13 Å | 3.0
3: C1-N2-C3-C4 74°; C8-C9-C10-F11 -178°; C9-C14-S15-O16 36°; C14-S15-N18-C19 -63°; S15-N18-C19-C20 -58°; hydrogen bond N5-H···O17 2.28 Å | 3.2
4: C1-N2-C3-C4 167°; C8-C9-C10-F11 -54°; C9-C14-S15-O16 79°; C14-S15-N18-C19 65°; S15-N18-C19-C20 -130°; hydrogen bond N5-H···O16 2.23 Å; hydrogen bond N18-H···N5 2.28 Å | 7.9